**Electron affinities of radicals (computed, isolated molecules, 298.15 K, ±0.5 kcal/mol)**

radical: anion, electron affinity (kcal/mol)
CSCN(C)C(=O)[CH]O: CSCN(C)C(=O)[CH-]O, 31.9
[O]N=Cc1cnccn1: [O-]N=Cc1cnccn1, 52.5
CSCN(C)C(=O)C[O]: CSCN(C)C(=O)C[O-], 61.9
N#C[CH]S(=O)(=O)NCO: N#C[CH-]S(=O)(=O)NCO, 77.6
N#CCS(=O)(=O)NC[O]: N#CCS(=O)(=O)NC[O-], 79.5
N#CCS(=O)(=O)[N]CO: N#CCS(=O)(=O)[N-]CO, 90.6